Enthalpies of isomers, computed (isolated molecules, 298.15 K):

C6H8ClNS (±0.008 eV):

| isomer | enthalpy above the lowest of these (eV) |
| --- | --- |
| N#C[C@H]1CCC[C@@H](Cl)S1 | 0.082 |
| N#C[C@H]1CCC[C@H](Cl)S1 | 0.000 |

C9H11NOS (±0.01 eV):

| isomer | enthalpy above the lowest of these (eV) |
| --- | --- |
| C[S@](=O)[C@@H]1CN1c1ccccc1 | 0.000 |
| C[S@](=O)[C@H]1CN1c1ccccc1 | 0.008 |

C8H15NO (±0.009 eV):

| isomer | enthalpy above the lowest of these (eV) |
| --- | --- |
| CCCN(C)/C=C\[C@H]1CO1 | 0.150 |
| CCCN(C)/C=C/[C@H]1CO1 | 0.000 |

C10H17NO (±0.01 eV):

| isomer | enthalpy above the lowest of these (eV) |
| --- | --- |
| NC(=O)[C@H]1CCC[C@@H]2CCC[C@@H]21 | 0.042 |
| NC(=O)[C@H]1CCC[C@H]2CCC[C@@H]21 | 0.000 |
| NC(=O)[C@H]1CCC[C@@H]2CCC[C@H]21 | 0.089 |

C6H9NO2 (±0.008 eV):

| isomer | enthalpy above the lowest of these (eV) |
| --- | --- |
| C=CC/C=N/C(=O)CO | 0.000 |
| C=CC/C=N\C(=O)CO | 0.039 |

C8H6ClF3N2OS (±0.03 eV):

| isomer | enthalpy above the lowest of these (eV) |
| --- | --- |
| CC(=O)CSc1ncc(C(F)(F)F)nc1Cl | 0.000 |
| FC(F)(F)ONC(=S)Nc1ccc(Cl)cc1 | 0.976 |